## Reaction energies, computed (isolated molecules, 298.15 K, ±0.4 to 0.8 kcal/mol)

reaction	reaction enthalpy (kcal/mol)
C1CS1 + ClCl (chlorine) = ClC1CS1 + Cl (hydrogen chloride)	-27.0
C1CS1 + OO (hydrogen peroxide) = O=S1CC1 + O (water)	-49.6
O=C(O)c1cccc(NCC2CC2)c1 + C (methane) = CC1CC1 (methylcyclopropane) + CNc1cccc(C(=O)O)c1	5.2
O=C(O)c1cccc(NCC2CC2)c1 + [H][H] (hydrogen) = CCCCNc1cccc(C(=O)O)c1	-35.5
O=C(O)c1cccc(NCC2CC2)c1 + CN (methylamine) = CNC(=O)c1cccc(NCC2CC2)c1 + O (water)	-5.7
O=C(O)c1cccc(NCC2CC2)c1 + C (methane) = Cc1cccc(NCC2CC2)c1 + O=CO (formic acid)	10.7